Enthalpies of isomers (computed, gas phase, 298.15 K):

**C11H11F3N4O (±0.3 kcal/mol)**

isomer	enthalpy above the lowest of these (kcal/mol)
FC(F)(F)O[C@H]1[C@@H]2C[C@@H](/C=N/c3ncncn3)C[C@@H]21	0.0
FC(F)(F)O[C@@H]1[C@@H]2C[C@H](/C=N/c3ncncn3)C[C@@H]21	1.2
FC(F)(F)O[C@@H]1[C@@H]2C[C@@H](/C=N\c3ncncn3)C[C@@H]21	1.2

**C9H16N2 (±0.2 kcal/mol)**

isomer	enthalpy above the lowest of these (kcal/mol)
C1C[C@@H]2CN[C@H]3CNC[C@@]23C1	0.0
C1C[C@@H]2CN[C@@H]3CNC[C@]23C1	11.9
C1C[C@@H]2CN[C@@H]3CNC[C@@]23C1	14.4
C1C[C@@H]2CN[C@H]3CNC[C@]23C1	52.0

**C14H25N3O4 (±0.9 kcal/mol)**

isomer	enthalpy above the lowest of these (kcal/mol)
COC(=O)[C@@H]1[C@@H](CN[C@@H]2CN[C@@H]2OC)CCC[C@@H]1C(N)=O	0.0
CO[C@@]1(C(N)=O)C[C@@H](N(C)C)[C@H]2[C@@H](C1)OCN2CC(C)=O	8.8
CC(=O)N[C@@](CC(C)C)(C[N+](=O)[O-])[C@H]1C[C@@H](NC(C)=O)C1	36.0

**C9H14OS (±0.2 kcal/mol)**

isomer	enthalpy above the lowest of these (kcal/mol)
O[C@@]12CC[C@@H]1[C@H]1CC[C@H]1CS2	0.0
O[C@@]12CC[C@@H]1[C@@H]1CC[C@@H]1CS2	3.0
O[C@@]12CC[C@@H]1[C@@H]1CC[C@H]1CS2	6.2
O[C@@]12CC[C@H]1[C@@H]1CC[C@@H]1CS2	9.5

**C8H13ClO (±0.2 kcal/mol)**

isomer	enthalpy above the lowest of these (kcal/mol)
O[C@@H](/C=C/CCl)C1CCC1	0.0
O[C@@H](/C=C\CCl)C1CCC1	1.8

**C12H15N5OS (±0.3 kcal/mol)**

isomer	enthalpy above the lowest of these (kcal/mol)
C[C@@H](NC(=O)c1ncncn1)[C@H]1CCC[C@H](C#N)S1	0.0
C[C@@H](NC(=O)c1ncncn1)[C@@H]1CCC[C@@H](C#N)S1	0.6
C[C@@H](NC(=O)c1ncncn1)[C@@H]1CCC[C@H](C#N)S1	1.0
C[C@@H](NC(=O)c1ncncn1)[C@H]1CCC[C@@H](C#N)S1	2.2

**C13H16FN3O2 (±0.3 kcal/mol)**

isomer	enthalpy above the lowest of these (kcal/mol)
CC(=O)N1CC[C@@H](F)[C@@H]1NC(=O)Nc1ccccc1	0.0
CC(=O)N1CC[C@@H](F)[C@H]1NC(=O)Nc1ccccc1	0.6

**C4H8BrN (±0.16 kcal/mol)**

isomer	enthalpy above the lowest of these (kcal/mol)
NC/C=C/CBr	0.0
NC/C=C\CBr	1.6